Bond dissociation enthalpies of N#CCN=CC[N+](=O)[O-], calculated (gas phase, 298.15 K, ±2 kJ/mol)

bond	radicals formed	bond dissociation enthalpy (kJ/mol)
C-C	[C]#N + [CH2]N=CC[N+](=O)[O-]	434.1
C-H	N#CCN=[C]C[N+](=O)[O-] + hydrogen atom, [H]	417.4
C-H	N#CCN=C[CH][N+](=O)[O-] + hydrogen atom, [H]	376.3
C-C	[CH]=NCC#N + [CH2][N+](=O)[O-]	370.0
C-H	N#C[CH]N=CC[N+](=O)[O-] + hydrogen atom, [H]	348.3
C-N	[CH2]C#N + [N]=CC[N+](=O)[O-]	275.8
C-N	[CH2]C=NCC#N + O=[N+][O-]	195.8